**Calculated bond dissociation enthalpies (gas phase, 298.15 K, machine-learned potential, ±0.4 kcal/mol)**

O=[N+]([O-])COCC1CC1

bond: radicals formed; bond dissociation enthalpy (kcal/mol)
C-O: [CH2][N+](=O)[O-] + [O]CC1CC1; 86.5
C-O: [O]C[N+](=O)[O-] + [CH2]C1CC1; 85.3
C-C: [CH2]OC[N+](=O)[O-] + [CH]1CC1; 98.7
C-H: O=[N+]([O-])[CH]OCC1CC1 + [H]; 92.6
C-H: O=[N+]([O-])CO[CH]C1CC1 + [H]; 95.5
C-H: O=[N+]([O-])COC[C]1CC1 + [H]; 107.5
C-H: O=[N+]([O-])COCC1[CH]C1 + [H]; 109.3
C-N: O=[N+][O-] + [CH2]OCC1CC1; 59.0

C=CCSCOC

C-C: [CH]=C + [CH2]SCOC; 95.1
C-S: [CH2]C=C + COC[S]; 61.0
C-S: C=CC[S] + [CH2]OC; 73.5
C-O: [CH2]SCC=C + C[O]; 80.1
C-O: C=CCSC[O] + [CH3]; 83.1
C-H: [CH]=CCSCOC + [H]; 111.7
C-H: C=[C]CSCOC + [H]; 109.3
C-H: C=C[CH]SCOC + [H]; 83.6
C-H: C=CCS[CH]OC + [H]; 93.9
C-H: [CH2]OCSCC=C + [H]; 97.1

CSCS(=O)(=O)O

C-S: [CH3] + O=S(=O)(O)C[S]; 76.6
C-S: C[S] + [CH2]S(=O)(=O)O; 76.3
C-S: [CH2]SC + O=[S](=O)O; 71.2
O-S: CSC[S](=O)=O + [OH]; 90.2
C-H: [CH2]SCS(=O)(=O)O + [H]; 96.2
C-H: CS[CH]S(=O)(=O)O + [H]; 93.2
O-H: CSCS([O])(=O)=O + [H]; 102.3

OCCc1nnon1

C-O: [OH] + [CH2]Cc1nnon1; 95.8
C-C: [CH2]O + [CH2]c1nnon1; 79.1
C-C: [CH2]CO + [c]1nnon1; 117.8
O-H: [O]CCc1nnon1 + [H]; 107.0
C-H: O[CH]Cc1nnon1 + [H]; 96.1
C-H: OC[CH]c1nnon1 + [H]; 92.6

FCc1cccc(F)c1

C-F: [F] + [CH2]c1cccc(F)c1; 98.9
C-C: [CH2]F + Fc1c[c]ccc1; 103.4
C-F: FCc1c[c]ccc1 + [F]; 126.6
C-H: F[CH]c1cccc(F)c1 + [H]; 87.2
C-H: FCc1[c]ccc(F)c1 + [H]; 113.6
C-H: FCc1c[c]cc(F)c1 + [H]; 113.1
C-H: FCc1cc[c]c(F)c1 + [H]; 115.6
C-H: FCc1[c]c(F)ccc1 + [H]; 115.4

NCBCCF

C-N: [NH2] + [CH2]BCCF; 76.3
C-B: [CH2]N + [BH]CCF; 93.6
C-B: [BH]CN + [CH2]CF; 103.8
C-C: [CH2]BCN + [CH2]F; 84.3
C-F: [CH2]CBCN + [F]; 109.3
N-H: [NH]CBCCF + [H]; 98.3
C-H: N[CH]BCCF + [H]; 70.6
B-H: NC[B]CCF + [H]; 104.2
C-H: NCB[CH]CF + [H]; 91.8
C-H: NCBC[CH]F + [H]; 94.9